Computed heats of reaction (gas phase, 298.15 K, from a machine-learned potential, ±3 kJ/mol)

reaction: type; heat of reaction (kJ/mol); ΔG (kJ/mol); log10 K
- COC(=O)C1CCC(C(C)=O)C1 + C ⇌ CC(=O)C1CCC(C)C1 + COC=O: exchange of groups with methane; 41; 30; -5.2
- COC(=O)C1CCC(C(C)=O)C1 + ClCl ⇌ COC(=O)C1CCC(Cl)(C(C)=O)C1 + Cl: chlorination of a saturated carbon; -125; -124; 21.7
- COC(=O)C1CCC(C(C)=O)C1 + NO ⇌ COC(=O)C1CCC(C(C)=NO)C1 + O: oxime formation; -42; -35; 6.1
- COC(=O)C1CCC(C(C)=O)C1 + C#N ⇌ COC(=O)C1CCC(C(C)(O)C#N)C1: addition of hydrogen cyanide to the carbonyl group; -49; 3; -0.4